## Reaction enthalpies from bond strengths (computed, gas phase, 298.15 K, bond dissociation enthalpies in kJ/mol, ±2 kJ/mol)

O=C(CCO)Nc1cccc(S)c1 + hydrogen chloride, Cl → O=C(CCO)Nc1cc(S)ccc1Cl + hydrogen, [H][H]; broken C-H in O=C(CCO)Nc1cccc(S)c1 476.1, Cl-H in hydrogen chloride, Cl 431.1; formed C-Cl in O=C(CCO)Nc1cc(S)ccc1Cl 408.7, H-H in hydrogen, [H][H] 435.4; ΔH 907.2 - 844.1 = 63.1 kJ/mol